# Computed enthalpies of isomers (isolated molecules, 298.15 K, machine-learned potential, ±0.3 kcal/mol)

## C3H6BrNO

| isomer | ΔH relative to the lowest isomer listed (kcal/mol) |
| --- | --- |
| OC[N@]1C[C@@H]1Br | 0.0 |
| OC[N@]1C[C@H]1Br | 0.1 |

## C6H15NO2

| isomer | ΔH relative to the lowest isomer listed (kcal/mol) |
| --- | --- |
| CC(C)[C@H](O)[C@@H](O)CN | 0.0 |
| CC(C)[C@H](O)[C@H](O)CN | 0.3 |

## C12H18N4O4

| isomer | ΔH relative to the lowest isomer listed (kcal/mol) |
| --- | --- |
| CN(C)c1ncnnc1C(=O)O[C@H]1C[C@@H](CCO)CO1 | 0.0 |
| CN(C)c1ncnnc1C(=O)O[C@H]1C[C@H](CCO)CO1 | 2.5 |

## C10H16F3NO4S

| isomer | ΔH relative to the lowest isomer listed (kcal/mol) |
| --- | --- |
| COCO[C@H]1C[C@H](S)N[C@@H](C(F)(F)F)C[C@H]1C(=O)O | 0.0 |
| COCO[C@H]1C[C@@H](S)N[C@H](C(F)(F)F)C[C@H]1C(=O)O | 0.8 |
| COCO[C@H]1C[C@@H](S)N[C@@H](C(F)(F)F)C[C@H]1C(=O)O | 1.6 |
| COCO[C@H]1C[C@H](S)N[C@H](C(F)(F)F)C[C@@H]1C(=O)O | 1.9 |

## C12H19N2OP

| isomer | ΔH relative to the lowest isomer listed (kcal/mol) |
| --- | --- |
| CNC[P@](C)[C@@]1(CN)COc2ccccc21 | 0.0 |
| CNC[P@](C)[C@]1(CN)COc2ccccc21 | 1.2 |

## C6H7N7O3

| isomer | ΔH relative to the lowest isomer listed (kcal/mol) |
| --- | --- |
| COC(=O)O/N=C(\NN)c1cnnn1C#N | 0.0 |
| COC(=O)O/N=C(/NN)c1cnnn1C#N | 1.8 |